Reaction enthalpies from bond strengths, computed (gas phase, 298.15 K, bond dissociation enthalpies in kcal/mol, ±0.6 kcal/mol)

COC(=O)N1CCC(c2ccccc2)C1 + hydrogen fluoride (F) -> fluoromethane (CF) + O=C(O)N1CCC(c2ccccc2)C1: ΔH 3.2 kcal/mol
  broken: C-O in COC(=O)N1CCC(c2ccccc2)C1 86.1, F-H in hydrogen fluoride (F) 136.3
  formed: C-F in fluoromethane (CF) 110.3, O-H in O=C(O)N1CCC(c2ccccc2)C1 108.9

COC1CCN(C(C)C)C1 + hydrogen ([H][H]) -> CC(C)N1CCCC1 + methanol (CO): ΔH -13.3 kcal/mol
  broken: C-O in COC1CCN(C(C)C)C1 84.6, H-H in hydrogen ([H][H]) 104.1
  formed: C-H in CC(C)N1CCCC1 97.3, O-H in methanol (CO) 104.7